A distorted molecule: computed positions (bohr) and forces (hartree/bohr, ±0.00018); atoms in the order of the SMILES, hydrogens last

ClC[C@@H]1CS1

Energy above the relaxed shape: 0.0617 hartree

atom x y z Fx Fy Fz
Cl1 3.224 -3.442 0.894 -0.0068 0.0309 -0.0144
C2 2.223 0.108 -0.090 -0.0151 -0.0511 0.0566
C3 -0.511 0.240 0.938 0.1259 0.0360 0.0066
C4 -2.505 -0.157 -0.585 0.0287 -0.0327 -0.0967
S5 -1.934 2.966 -0.519 0.0032 0.0777 0.0023
H6 3.572 1.078 1.147 -0.0076 0.0030 -0.0133
H7 2.487 0.227 -2.073 0.0007 0.0018 -0.0138
H8 -0.486 0.285 2.862 -0.0096 -0.0050 0.0496
H9 -4.096 -0.711 0.001 -0.1219 -0.0442 0.0524
H10 -1.995 -0.999 -2.294 0.0025 -0.0163 -0.0292

Bond to hydrogen, length, relaxed length, force on H away from its neighbour:
C2–H6 2.071 2.052 -0.0115
C2–H7 2.004 2.052 0.0139
C3–H8 1.925 2.044 0.0493
C4–H9 1.784 2.040 0.1397
C4–H10 1.972 2.043 0.0329